Computed enthalpies of isomers (isolated molecules, 298.15 K, machine-learned potential, ±0.013 eV)

C12H21NO

isomer,relative enthalpy (eV)
C1CCN[C@@H]2[C@@H](CC1)C[C@@H]1CCO[C@H]12,0.534
C1CCN[C@@H]2[C@@H](CC1)C[C@H]1CCO[C@@H]12,0.516
C1CCN[C@@H]2[C@H](CC1)C[C@@H]1CCO[C@@H]12,0.004
C1CCN[C@@H]2[C@@H](CC1)C[C@@H]1CCO[C@@H]12,0.000

C5H11PS2

isomer,relative enthalpy (eV)
CSCC(=S)P(C)C,0.488
CSC(=S)CP(C)C,0.099
CP(C)[C@@H]1CSCS1,0.000

C6H12ClNO

isomer,relative enthalpy (eV)
NC[C@@H](Cl)CC[C@@H]1CO1,0.004
NC[C@@H](Cl)CC[C@H]1CO1,0.000

C5H7NO2

isomer,relative enthalpy (eV)
C#CCOC(=N)CO,2.111
CC(=O)NC=C=CO,1.051
CC(=O)[C@@H]1N[C@H]1C=O,1.019
CC(=O)CC(N)=C=O,0.885
N#C[C@@H](CO)CC=O,0.382
NC(=O)C(=O)C1CC1,0.000